## Calculated bonds broken and formed (gas phase, 298.15 K, bond dissociation enthalpies in kcal/mol, machine-learned potential, ±0.5 kcal/mol)

CC(=O)OCC#CCN + ClCl -> CC(=O)OCC#CC(N)Cl + Cl: ΔH -31.0 kcal/mol
  broken: C-H in CC(=O)OCC#CCN 81.3, Cl-Cl in ClCl 57.8
  formed: C-Cl in CC(=O)OCC#CC(N)Cl 67.1, H-Cl in Cl 103.0

NC(=O)N[N+](=O)[O-] + F -> NC(=O)NF + O=[NH+][O-]: ΔH 49.6 kcal/mol
  broken: N-N in NC(=O)N[N+](=O)[O-] 50.2, F-H in F 136.3
  formed: N-F in NC(=O)NF 66.5, N-H in O=[NH+][O-] 70.4

C=CCSC=CC(=O)O + N -> C=CCSC=CC(N)=O + O: ΔH -0.5 kcal/mol
  broken: C-O in C=CCSC=CC(=O)O 108.4, N-H in N 107.2
  formed: C-N in C=CCSC=CC(N)=O 97.5, O-H in O 118.6